# Computed enthalpies of homolysis of CSCNC(=O)NCBr (gas phase, 298.15 K, machine-learned potential, ±2 kJ/mol)

bond,radicals formed,enthalpy of homolysis (kJ/mol)
N-H,CSCNC(=O)[N]CBr + [H],434
N-H,CSC[N]C(=O)NCBr + [H],426
C-N,CSC[NH] + O=[C]NCBr,407
C-H,CSCNC(=O)N[CH]Br + [H],405
C-N,CSCN[C]=O + [NH]CBr,399
C-H,[CH2]SCNC(=O)NCBr + [H],397
C-H,CS[CH]NC(=O)NCBr + [H],388
C-N,CSCNC([NH])=O + [CH2]Br,386
C-N,[CH2]SC + [NH]C(=O)NCBr,360
C-S,[CH3] + O=C(NC[S])NCBr,316
C-S,C[S] + [CH2]NC(=O)NCBr,288
C-Br,[CH2]NC(=O)NCSC + [Br],276